Geometry (computed, gas phase, Å, at the energy minimum)

22
C7H13NO
H 0.04 1.50 -1.07
H 1.30 2.86 1.37
C 0.74 1.51 -0.23
N -0.28 -2.73 -1.50
O 2.03 -1.15 -0.68
C -0.94 -0.01 0.97
H -2.34 -1.52 0.16
H -1.02 -0.49 1.95
H -0.18 -2.59 0.57
C 0.57 2.80 0.56
C -0.24 -1.92 -0.30
C -1.43 -0.99 -0.11
H -1.62 -0.46 -1.04
H 1.75 1.47 -0.66
C 0.95 -0.97 -0.17
H 0.70 3.67 -0.08
H -1.54 0.90 1.01
H 1.16 0.34 1.51
H -0.36 -2.13 -2.30
C 0.53 0.26 0.62
H -0.42 2.87 1.01
H 0.60 -3.22 -1.60

Structure: CC[C@H]1CC[C@@H](N)C1=O